## Calculated conformers (gas phase, atoms numbered as in the SMILES, hydrogens last, ±0.4 kJ/mol)

### CCc1cccc(C(=O)OCN)c1

| conformer | shape | energy above the lowest (kJ/mol) |
| --- | --- | --- |
| 1 | C1-C2-C3-C4 -92°; C6-C7-C8-O9 180°; C7-C8-O10-C11 -179°; C8-O10-C11-N12 -73°; O10-C11-N12-H24 -59° | 0.0 |
| 2 | C1-C2-C3-C4 -85°; C6-C7-C8-O9 -179°; C7-C8-O10-C11 180°; C8-O10-C11-N12 -180°; O10-C11-N12-H24 61° | 6.7 |
| 3 | C1-C2-C3-C4 -91°; C6-C7-C8-O9 177°; C7-C8-O10-C11 180°; C8-O10-C11-N12 179°; O10-C11-N12-H24 -61° | 6.8 |
| 4 | C1-C2-C3-C4 87°; C6-C7-C8-O9 0°; C7-C8-O10-C11 180°; C8-O10-C11-N12 178°; O10-C11-N12-H24 -61° | 7.2 |

### F[C@H]1CCC=C[C@H]1Cl

| conformer | shape | energy above the lowest (kJ/mol) |
| --- | --- | --- |
| 1 | differs in other angles | 0.0 |
| 2 | differs in other angles | 3.4 |

### F[C@H]1CCC=C[C@@H]1Cl

| conformer | shape | energy above the lowest (kJ/mol) |
| --- | --- | --- |
| 1 | differs in other angles | 0.0 |
| 2 | differs in other angles | 3.3 |

### N#C[C@H]1CC[C@H](C2CCC2)C1

| conformer | shape | energy above the lowest (kJ/mol) |
| --- | --- | --- |
| 1 | C5-C6-C7-C8 173° | 0.0 |
| 2 | C5-C6-C7-C8 67° | 0.2 |
| 3 | C5-C6-C7-C8 175° | 0.2 |
| 4 | C5-C6-C7-C8 -177° | 2.1 |
| 5 | C5-C6-C7-C8 57° | 2.1 |

### N#C[C@H]1CC[C@@H](C2CCC2)C1

| conformer | shape | energy above the lowest (kJ/mol) |
| --- | --- | --- |
| 1 | C5-C6-C7-C8 -65° | 0.0 |
| 2 | C5-C6-C7-C8 -178° | 0.7 |
| 3 | C5-C6-C7-C8 -174° | 0.9 |
| 4 | C5-C6-C7-C8 173° | 2.4 |

### O=[N+]([O-])c1cc(O)no1

| conformer | shape | energy above the lowest (kJ/mol) |
| --- | --- | --- |
| 1 | O1-N2-C4-C5 1°; C5-C6-O7-H11 -180° | 0.0 |
| 2 | O1-N2-C4-C5 -1°; C5-C6-O7-H11 -1° | 15.6 |